Reaction enthalpies from bond strengths (computed, isolated molecules, 298.15 K, bond dissociation enthalpies in kcal/mol, ±0.6 kcal/mol)

O=C(NCCO)OCC(F)(F)F + methane, C → CCC(F)(F)F + O=C(O)NCCO; broken C-O in O=C(NCCO)OCC(F)(F)F 88.3, C-H in methane, C 104.7; formed C-C in CCC(F)(F)F 93.9, O-H in O=C(O)NCCO 110.3; ΔH 193.0 - 204.2 = -11.2 kcal/mol

O=C(NCCO)OCC1CC1 + ammonia, N → hydroxylamine, NO + CCNC(=O)OCC1CC1; broken O-C in O=C(NCCO)OCC1CC1 96.1, N-H in ammonia, N 107.2; formed O-N in hydroxylamine, NO 63.6, C-H in CCNC(=O)OCC1CC1 102.4; ΔH 203.3 - 166.0 = 37.3 kcal/mol